Conformers, calculated (gas phase, atoms numbered as in the SMILES, hydrogens last, ±0.1 kcal/mol)

O=C(CC(F)(F)F)[C@@H](O)[C@H]1CO1

| conformer | shape | ΔE (kcal/mol) |
| --- | --- | --- |
| 1 | O1-C2-C3-C4 120°; C2-C3-C4-F5 -173°; O1-C2-C8-O9 5°; C2-C8-O9-H16 -4°; C2-C8-C10-C11 -119°; hydrogen bond O9-H···O1 1.97 Å | 0.00 |
| 2 | O1-C2-C3-C4 -4°; C2-C3-C4-F5 62°; O1-C2-C8-O9 180°; C2-C8-O9-H16 94°; C2-C8-C10-C11 -164°; hydrogen bond O9-H···O12 2.05 Å | 0.88 |
| 3 | O1-C2-C3-C4 91°; C2-C3-C4-F5 -61°; O1-C2-C8-O9 -180°; C2-C8-O9-H16 88°; C2-C8-C10-C11 -165°; hydrogen bond O9-H···O12 2.13 Å | 0.92 |
| 4 | O1-C2-C3-C4 92°; C2-C3-C4-F5 -59°; O1-C2-C8-O9 -21°; C2-C8-O9-H16 22°; C2-C8-C10-C11 -41°; hydrogen bond O9-H···O1 2.09 Å | 1.12 |
| 5 | O1-C2-C3-C4 145°; C2-C3-C4-F5 -53°; O1-C2-C8-O9 -17°; C2-C8-O9-H16 20°; C2-C8-C10-C11 -50°; hydrogen bond O9-H···O1 2.05 Å | 1.12 |

O=C(CC(F)(F)F)[C@@H](O)Cc1ccccc1

| conformer | shape | ΔE (kcal/mol) |
| --- | --- | --- |
| 1 | O1-C2-C3-C4 122°; C2-C3-C4-F5 69°; O1-C2-C8-O9 1°; C2-C8-O9-H20 -3°; C2-C8-C10-C11 -49°; hydrogen bond O9-H···O1 1.98 Å | 0.00 |
| 2 | O1-C2-C3-C4 88°; C2-C3-C4-F5 -179°; O1-C2-C8-O9 -171°; C2-C8-O9-H20 77°; C2-C8-C10-C11 -69° | 0.52 |
| 3 | O1-C2-C3-C4 -12°; C2-C3-C4-F5 -176°; O1-C2-C8-O9 -9°; C2-C8-O9-H20 10°; C2-C8-C10-C11 -54°; hydrogen bond O9-H···O1 2.01 Å | 0.89 |
| 4 | O1-C2-C3-C4 4°; C2-C3-C4-F5 178°; O1-C2-C8-O9 166°; C2-C8-O9-H20 173°; C2-C8-C10-C11 180° | 0.98 |
| 5 | O1-C2-C3-C4 93°; C2-C3-C4-F5 -57°; O1-C2-C8-O9 167°; C2-C8-O9-H20 170°; C2-C8-C10-C11 -180° | 1.31 |